# Bond lengths and angles (calculated, isolated molecules, atoms numbered as in the SMILES, hydrogens last)

## O=C(C1OCCO1)[C@H]1CCN[C@H]1/C=N\O

| bond | length (Å) |
| --- | --- |
| O1=C2 | 1.212 |
| C2-C3 | 1.534 |
| C3-O4 | 1.386 |
| O4-C5 | 1.425 |
| C5-C6 | 1.520 |
| C6-O7 | 1.430 |
| C2-C8 | 1.508 |
| C8-C9 | 1.541 |
| C9-C10 | 1.547 |
| C10-N11 | 1.463 |
| N11-C12 | 1.454 |
| C12-C13 | 1.496 |
| C13=N14 | 1.275 |
| N14-O15 | 1.408 |
| O7-C3 | 1.428 |
| C12-C8 | 1.569 |

| angle | value (degrees) |
| --- | --- |
| O1-C2-C3 | 121.7 |
| O1-C2-C8 | 122.3 |
| C3-C2-C8 | 115.9 |
| C2-C3-O4 | 113.5 |
| C2-C3-O7 | 105.4 |
| O4-C3-O7 | 107.8 |
| C3-O4-C5 | 105.2 |
| O4-C5-C6 | 101.9 |
| C5-C6-O7 | 103.6 |
| C6-O7-C3 | 107.1 |
| C2-C8-C9 | 111.9 |
| C2-C8-C12 | 108.1 |
| C9-C8-C12 | 102.5 |
| C8-C9-C10 | 105.0 |

## O=C(CC1CNNC1)[C@]1(CO)CCCS1

| bond | length (Å) |
| --- | --- |
| O1=C2 | 1.219 |
| C2-C3 | 1.509 |
| C3-C4 | 1.530 |
| C4-C5 | 1.543 |
| C5-N6 | 1.468 |
| N6-N7 | 1.432 |
| N7-C8 | 1.468 |
| C2-C9 | 1.531 |
| C9-C10 | 1.543 |
| C10-O11 | 1.407 |
| C9-C12 | 1.541 |
| C12-C13 | 1.522 |
| C13-C14 | 1.521 |
| C14-S15 | 1.823 |
| C8-C4 | 1.546 |
| S15-C9 | 1.833 |

| angle | value (degrees) |
| --- | --- |
| O1-C2-C3 | 119.7 |
| O1-C2-C9 | 118.6 |
| C3-C2-C9 | 121.7 |
| C2-C3-C4 | 114.3 |
| C3-C4-C5 | 113.1 |
| C3-C4-C8 | 111.0 |
| C5-C4-C8 | 102.3 |
| C4-C5-N6 | 106.8 |
| C5-N6-N7 | 106.2 |
| N6-N7-C8 | 106.5 |
| N7-C8-C4 | 107.2 |
| C2-C9-C10 | 109.5 |
| C2-C9-C12 | 109.8 |
| C2-C9-S15 | 113.1 |

## SC/C=C/c1cccc(Cl)c1

| bond | length (Å) |
| --- | --- |
| S1-C2 | 1.822 |
| C2-C3 | 1.488 |
| C3=C4 | 1.338 |
| C4-C5 | 1.467 |
| C5:C6 | 1.397 |
| C6:C7 | 1.390 |
| C7:C8 | 1.388 |
| C8:C9 | 1.390 |
| C9-Cl10 | 1.732 |
| C9:C11 | 1.384 |
| C11:C5 | 1.399 |

| angle | value (degrees) |
| --- | --- |
| S1-C2-C3 | 112.1 |
| C2-C3-C4 | 122.9 |
| C3-C4-C5 | 126.2 |
| C4-C5-C6 | 119.1 |
| C4-C5-C11 | 122.3 |
| C6-C5-C11 | 118.7 |
| C5-C6-C7 | 120.9 |
| C6-C7-C8 | 120.4 |
| C7-C8-C9 | 118.5 |
| C8-C9-Cl10 | 119.1 |
| C8-C9-C11 | 121.8 |
| Cl10-C9-C11 | 119.1 |
| C9-C11-C5 | 119.7 |

## SC/C=C\c1cccc(Cl)c1

| bond | length (Å) |
| --- | --- |
| S1-C2 | 1.825 |
| C2-C3 | 1.489 |
| C3=C4 | 1.341 |
| C4-C5 | 1.473 |
| C5:C6 | 1.398 |
| C6:C7 | 1.390 |
| C7:C8 | 1.390 |
| C8:C9 | 1.388 |
| C9-Cl10 | 1.732 |
| C9:C11 | 1.386 |
| C11:C5 | 1.399 |

| angle | value (degrees) |
| --- | --- |
| S1-C2-C3 | 112.0 |
| C2-C3-C4 | 126.6 |
| C3-C4-C5 | 127.9 |
| C4-C5-C6 | 123.2 |
| C4-C5-C11 | 118.2 |
| C6-C5-C11 | 118.6 |
| C5-C6-C7 | 120.6 |
| C6-C7-C8 | 120.8 |
| C7-C8-C9 | 118.5 |
| C8-C9-Cl10 | 119.3 |
| C8-C9-C11 | 121.5 |
| Cl10-C9-C11 | 119.2 |
| C9-C11-C5 | 120.1 |

## C=CC[C@H](O)/C=C/C(=O)CN

| bond | length (Å) |
| --- | --- |
| C1=C2 | 1.334 |
| C2-C3 | 1.496 |
| C3-C4 | 1.535 |
| C4-O5 | 1.417 |
| C4-C6 | 1.493 |
| C6=C7 | 1.336 |
| C7-C8 | 1.479 |
| C8=O9 | 1.216 |
| C8-C10 | 1.524 |
| C10-N11 | 1.447 |

| angle | value (degrees) |
| --- | --- |
| C1-C2-C3 | 124.1 |
| C2-C3-C4 | 110.7 |
| C3-C4-O5 | 110.7 |
| C3-C4-C6 | 110.7 |
| O5-C4-C6 | 106.9 |
| C4-C6-C7 | 123.7 |
| C6-C7-C8 | 124.5 |
| C7-C8-O9 | 120.0 |
| C7-C8-C10 | 119.2 |
| O9-C8-C10 | 120.8 |
| C8-C10-N11 | 115.1 |

## C=CC[C@H](O)/C=C\C(=O)CN

| bond | length (Å) |
| --- | --- |
| C1=C2 | 1.334 |
| C2-C3 | 1.495 |
| C3-C4 | 1.536 |
| C4-O5 | 1.421 |
| C4-C6 | 1.494 |
| C6=C7 | 1.341 |
| C7-C8 | 1.478 |
| C8=O9 | 1.218 |
| C8-C10 | 1.521 |
| C10-N11 | 1.445 |

| angle | value (degrees) |
| --- | --- |
| C1-C2-C3 | 124.3 |
| C2-C3-C4 | 110.2 |
| C3-C4-O5 | 110.8 |
| C3-C4-C6 | 111.0 |
| O5-C4-C6 | 105.9 |
| C4-C6-C7 | 127.2 |
| C6-C7-C8 | 124.8 |
| C7-C8-O9 | 123.3 |
| C7-C8-C10 | 115.6 |
| O9-C8-C10 | 121.1 |
| C8-C10-N11 | 115.9 |